A distorted molecule, calculated positions (bohr) and forces (hartree/bohr, ±0.00018). Atoms in the order of the SMILES, hydrogens last

C=C(C)/C=C\[C@H](O)c1ccc([N+](=O)[O-])cc1

Energy above the relaxed shape: 0.0291 hartree

{"atoms": ["C", "C", "C", "C", "C", "C", "O", "C", "C", "C", "C", "N", "O", "O", "C", "C", "H", "H", "H", "H", "H", "H", "H", "H", "H", "H", "H", "H", "H"],
 "positions": [[3.698, 7.394, 0.053], [2.456, 5.368, 0.998], [-0.134, 5.704, 2.156], [3.852, 2.925, 0.776], [3.17, 0.617, 1.399], [0.761, -0.351, 2.489], [1.237, -1.913, 4.609], [-0.583, -2.054, 0.518], [-1.342, -1.057, -1.796], [-2.515, -2.383, -3.664], [-2.992, -5.009, -3.029], [-4.384, -6.591, -4.965], [-4.943, -5.519, -6.912], [-4.831, -8.762, -4.331], [-2.45, -6.073, -0.804], [-1.17, -4.589, 1.133], [2.738, 9.34, 0.178], [5.477, 7.363, -0.749], [-1.506, 4.562, 1.128], [-0.097, 4.974, 4.087], [-0.677, 7.572, 2.113], [5.742, 3.16, 0.085], [4.486, -0.844, 0.985], [-0.551, 1.202, 2.928], [2.264, -0.874, 5.782], [-0.839, 0.958, -2.234], [-3.057, -1.661, -5.412], [-2.883, -8.011, -0.371], [-0.74, -5.312, 2.852]],
 "forces": [[-0.0626, 0.0345, 0.025], [0.019, 0.0041, -0.0109], [0.022, -0.0546, -0.0018], [-0.0129, 0.0377, 0.0067], [-0.0108, -0.0171, 0.0047], [-0.0182, -0.0084, -0.0214], [0.0167, 0.0222, 0.022], [-0.0029, -0.022, 0.0289], [0.0173, 0.0464, -0.0124], [-0.001, -0.0629, 0.0396], [-0.0175, 0.0341, -0.0508], [0.0188, 0.0155, 0.0334], [-0.0064, -0.0079, -0.0109], [-0.0055, -0.0011, -0.0143], [0.031, 0.0076, 0.0618], [-0.0245, 0.0328, -0.0896], [0.0175, -0.0326, -0.0034], [0.0335, -0.0055, -0.0149], [-0.0025, 0.0017, -0.0003], [-0.0029, 0.0047, 0.0003], [-0.0112, 0.0415, 0.0006], [0.0058, 0.0011, -0.0062], [0.0103, -0.013, 0.0], [0.0052, -0.0075, 0.0027], [-0.0151, -0.0178, -0.0155], [-0.0056, -0.0202, 0.0076], [-0.0069, 0.0112, -0.024], [-0.0031, -0.0021, -0.0044], [0.0126, -0.0225, 0.0472]]}